Acidities (calculated, gas phase, 298.15 K, ±0.6 kcal/mol):

COC(=O)CC(=O)c1cccc(Br)c1:

ion formed	atom	deprotonation enthalpy (kcal/mol)
COC(=O)[CH-]C(=O)c1cccc(Br)c1	C	337.7

COC(=O)CC(=O)c1cccc(C(=O)OC)c1:

ion formed	atom	deprotonation enthalpy (kcal/mol)
COC(=O)[CH-]C(=O)c1cccc(C(=O)OC)c1	C	338.5

COC(=O)CC(=O)c1cccc(C(C)C)c1:

ion formed	atom	deprotonation enthalpy (kcal/mol)
COC(=O)[CH-]C(=O)c1cccc(C(C)C)c1	C	342.2

COC(=O)CC(=O)c1cccc(C(F)(F)F)c1:

ion formed	atom	deprotonation enthalpy (kcal/mol)
COC(=O)[CH-]C(=O)c1cccc(C(F)(F)F)c1	C	335.8

COC(=O)CC(=O)c1cccc(C)c1:

ion formed	atom	deprotonation enthalpy (kcal/mol)
COC(=O)[CH-]C(=O)c1cccc(C)c1	C	343.1

COC(=O)CC(=O)c1cccc(C=O)c1:

ion formed	atom	deprotonation enthalpy (kcal/mol)
COC(=O)[CH-]C(=O)c1cccc(C=O)c1	C	337.0

COC(=O)CC(=O)c1cccc(CN)c1:

ion formed	atom	deprotonation enthalpy (kcal/mol)
COC(=O)[CH-]C(=O)c1cccc(CN)c1	C	342.5
COC(=O)CC(=O)c1cccc(C[NH-])c1	N	381.8

COC(=O)CC(=O)c1cccc(CO)c1:

ion formed	atom	deprotonation enthalpy (kcal/mol)
COC(=O)[CH-]C(=O)c1cccc(CO)c1	C	339.7
COC(=O)CC(=O)c1cccc(C[O-])c1	O	357.2

COC(=O)CC(=O)c1cccc(F)c1:

ion formed	atom	deprotonation enthalpy (kcal/mol)
COC(=O)[CH-]C(=O)c1cccc(F)c1	C	339.1

COC(=O)CC(=O)c1cccc(N(C)C)c1:

ion formed	atom	deprotonation enthalpy (kcal/mol)
COC(=O)[CH-]C(=O)c1cccc(N(C)C)c1	C	344.9

COC(=O)CC(=O)c1cccc(N)c1:

ion formed	atom	deprotonation enthalpy (kcal/mol)
COC(=O)[CH-]C(=O)c1cccc(N)c1	C	344.4
COC(=O)CC(=O)c1cccc([NH-])c1	N	356.8

COC(=O)CC(=O)c1cccc(NC(C)=O)c1:

ion formed	atom	deprotonation enthalpy (kcal/mol)
COC(=O)[CH-]C(=O)c1cccc(NC(C)=O)c1	C	338.8
COC(=O)CC(=O)c1cccc([N-]C(C)=O)c1	N	339.4
[CH2-]C(=O)Nc1cccc(C(=O)CC(=O)OC)c1	C	359.3